Calculated positions (bohr) and forces (hartree/bohr, ±0.00018), distorted molecules. Atoms in the order of the SMILES, hydrogens last

# C=C(C)c1cccnc1[Si](C)(C)C

Energy above the relaxed shape: 0.0058 hartree

atom x y z Fx Fy Fz
C1 3.481 -2.016 -2.732 -0.0003 0.0002 0.0000
C2 0.991 -2.385 -2.566 -0.0002 -0.0002 -0.0001
C3 -0.677 -2.639 -4.845 0.0002 -0.0002 0.0000
C4 -0.269 -2.633 -0.066 0.0002 0.0000 -0.0002
C5 -1.125 -5.005 0.701 -0.0001 0.0003 0.0001
C6 -2.238 -5.277 3.052 0.0001 -0.0005 0.0000
C7 -2.466 -3.144 4.567 0.0001 0.0005 -0.0002
N8 -1.712 -0.851 3.854 0.0001 -0.0004 -0.0002
C9 -0.632 -0.559 1.554 -0.0002 0.0002 0.0001
Si10 0.213 2.863 0.857 0.0005 0.0016 0.0003
C11 -1.697 4.845 3.048 -0.0003 -0.0001 0.0000
C12 -0.591 3.757 -2.468 0.0068 0.0446 -0.0050
C13 3.645 3.444 1.461 0.0002 -0.0004 -0.0001
H14 4.402 -1.851 -4.549 0.0002 -0.0001 -0.0001
H15 4.644 -1.886 -1.059 0.0001 0.0000 0.0002
H16 -2.131 -1.179 -4.843 -0.0001 0.0002 0.0000
H17 -1.652 -4.456 -4.826 -0.0001 0.0000 0.0000
H18 0.409 -2.495 -6.586 0.0000 0.0001 0.0001
H19 -0.881 -6.620 -0.531 0.0000 -0.0003 -0.0001
H20 -2.900 -7.093 3.712 0.0001 0.0003 -0.0001
H21 -3.301 -3.277 6.430 -0.0001 0.0000 0.0002
H22 -1.260 4.404 5.009 0.0000 -0.0001 0.0001
H23 -1.313 6.844 2.717 0.0000 0.0002 -0.0001
H24 -3.714 4.519 2.776 0.0002 0.0000 0.0000
H25 -0.251 5.985 -2.734 -0.0077 -0.0499 0.0057
H26 -2.575 3.380 -2.887 0.0003 0.0019 -0.0003
H27 0.567 2.770 -3.854 0.0003 0.0019 -0.0004
H28 4.844 2.484 0.090 -0.0001 0.0001 0.0001
H29 4.176 2.802 3.346 -0.0001 0.0000 -0.0001
H30 4.043 5.465 1.347 0.0000 0.0001 0.0000

Bond to hydrogen, length, relaxed length, force on H away from its neighbour:
C1–H14 2.044 2.044 0.0002
C1–H15 2.042 2.042 0.0002
C3–H16 2.061 2.061 0.0002
C3–H17 2.062 2.062 0.0000
C3–H18 2.057 2.057 -0.0001
C5–H19 2.046 2.046 0.0003
C6–H20 2.042 2.042 -0.0003
C7–H21 2.046 2.046 0.0002
C11–H22 2.057 2.057 0.0001
C11–H23 2.062 2.062 0.0002
C11–H24 2.061 2.061 -0.0002
C12–H25 2.269 2.064 -0.0508
C12–H26 2.063 2.063 -0.0006
C12–H27 2.058 2.058 -0.0005
C13–H28 2.059 2.059 -0.0002
C13–H29 2.061 2.061 -0.0001
C13–H30 2.063 2.063 0.0001

# CP(C)[C@@H]1C=C[C@H](c2ccc(Cl)cc2)C=C1

Energy above the relaxed shape: 0.0355 hartree

atom x y z Fx Fy Fz
C1 -4.323 -5.219 2.751 -0.0122 -0.0459 -0.0493
P2 -3.983 -2.109 1.239 -0.0018 -0.0075 -0.0029
C3 -7.000 -2.053 -0.483 0.0002 0.0010 0.0005
C4 -1.829 -3.009 -1.421 0.0010 0.0017 0.0001
C5 0.710 -3.696 -0.383 -0.0003 -0.0001 0.0002
C6 2.774 -2.286 -0.710 0.0004 -0.0003 0.0003
C7 2.814 0.141 -2.184 0.0005 -0.0004 -0.0006
C8 3.392 2.378 -0.479 0.0000 -0.0001 -0.0004
C9 1.752 3.010 1.487 0.0005 0.0006 0.0003
C10 2.259 5.053 3.052 -0.0005 -0.0004 0.0002
C11 4.428 6.476 2.644 -0.0001 0.0000 0.0002
Cl12 5.069 9.028 4.594 0.0000 0.0000 0.0000
C13 6.087 5.886 0.706 0.0004 -0.0001 -0.0004
C14 5.552 3.831 -0.847 0.0001 0.0005 0.0004
C15 0.384 0.535 -3.600 0.0005 0.0007 -0.0003
C16 -1.677 -0.876 -3.271 -0.0004 -0.0001 0.0000
H17 -5.903 -5.141 4.071 -0.0017 -0.0042 -0.0033
H18 -4.790 -7.159 0.959 0.0145 0.0596 0.0573
H19 -2.630 -5.678 3.824 0.0004 -0.0047 -0.0033
H20 -7.234 -3.712 -1.686 0.0007 -0.0005 0.0004
H21 -7.128 -0.355 -1.637 -0.0001 0.0006 -0.0002
H22 -8.540 -2.001 0.884 0.0000 0.0000 0.0000
H23 -2.694 -4.662 -2.320 -0.0008 -0.0002 0.0008
H24 0.838 -5.420 0.713 -0.0001 0.0000 -0.0001
H25 4.547 -2.875 0.131 -0.0004 0.0002 -0.0001
H26 4.358 0.038 -3.560 -0.0003 0.0001 0.0003
H27 0.065 1.896 1.799 -0.0003 -0.0002 0.0001
H28 0.994 5.543 4.578 0.0001 0.0000 -0.0003
H29 7.765 7.013 0.420 -0.0002 -0.0001 0.0000
H30 6.842 3.363 -2.364 0.0000 -0.0001 -0.0001
H31 0.353 2.079 -4.945 -0.0001 -0.0001 0.0002
H32 -3.356 -0.467 -4.369 0.0001 0.0000 0.0001

Bond to hydrogen, length, relaxed length, force on H away from its neighbour:
C1–H17 2.060 2.060 -0.0010
C1–H18 2.682 2.063 -0.0839
C1–H19 2.056 2.056 -0.0003
C3–H20 2.063 2.063 0.0001
C3–H21 2.057 2.057 0.0006
C3–H22 2.060 2.060 0.0000
C4–H23 2.071 2.071 0.0001
C5–H24 2.047 2.047 -0.0001
C6–H25 2.049 2.049 -0.0004
C7–H26 2.071 2.071 -0.0004
C9–H27 2.046 2.046 0.0004
C10–H28 2.042 2.042 -0.0003
C13–H29 2.041 2.041 -0.0002
C14–H30 2.046 2.046 0.0001
C15–H31 2.048 2.048 -0.0002
C16–H32 2.047 2.047 -0.0001